**Vibrations (calculated, gas phase, harmonic)**

C=C[C@H](CC(C)=O)OC(=O)CBr, C8H11BrO3

Vibrational wavenumbers, cm⁻¹: 17, 23, 31, 58, 67, 90, 124, 139, 167, 205, 284, 316, 343, 398, 418, 476, 521, 550, 612, 654, 720, 763, 813, 842, 903, 931, 948, 965, 984, 1000, 1014, 1075, 1126, 1146, 1164, 1211, 1242, 1250, 1297, 1314, 1323, 1375, 1391, 1413, 1453, 1466, 1470, 1473, 1486, 1697, 1782, 1798, 3040, 3043, 3089, 3111, 3117, 3123, 3147, 3158, 3165, 3202, 3245
Zero-point energy: 112.6 kcal/mol
Entropy at 298.15 K (vibrations below 60 cm^-1 counted as 60): 508.1 J/(mol K)
Rotational constants (GHz): 0.807, 0.466, 0.330

CSc1cccc(CCCl)c1, C9H11ClS

Vibrational wavenumbers, cm⁻¹: 29, 39, 79, 90, 173, 190, 230, 249, 274, 296, 397, 429, 444, 547, 596, 694, 705, 749, 768, 775, 805, 886, 898, 910, 976, 988, 988, 1012, 1015, 1065, 1112, 1124, 1156, 1194, 1237, 1276, 1296, 1321, 1344, 1360, 1362, 1455, 1477, 1491, 1495, 1504, 1517, 1620, 1645, 3046, 3060, 3089, 3109, 3137, 3150, 3154, 3162, 3176, 3195, 3217
Zero-point energy: 111.2 kcal/mol
Entropy at 298.15 K (vibrations below 60 cm^-1 counted as 60): 451.2 J/(mol K)
Rotational constants (GHz): 1.968, 0.320, 0.284

C=C/C=C(\C=O)C(=O)B(O)O, C6H7BO4

Vibrational wavenumbers, cm⁻¹: 11, 39, 61, 120, 125, 171, 207, 266, 317, 344, 351, 401, 442, 462, 544, 584, 611, 663, 730, 768, 875, 895, 960, 981, 1010, 1030, 1034, 1052, 1068, 1180, 1263, 1313, 1368, 1413, 1440, 1456, 1479, 1614, 1638, 1663, 1745, 3023, 3147, 3181, 3231, 3251, 3743, 3838
Zero-point energy: 81.6 kcal/mol
Entropy at 298.15 K (vibrations below 60 cm^-1 counted as 60): 447.5 J/(mol K)
Rotational constants (GHz): 1.530, 0.749, 0.503

CO/C(COC(C)=O)=N/CSC, C7H13NO3S

Vibrational wavenumbers, cm⁻¹: 18, 49, 56, 66, 70, 95, 114, 161, 170, 196, 228, 234, 266, 318, 331, 400, 449, 511, 596, 606, 654, 704, 715, 759, 808, 863, 908, 980, 999, 1026, 1037, 1074, 1080, 1095, 1110, 1185, 1224, 1243, 1269, 1303, 1313, 1352, 1356, 1396, 1417, 1468, 1473, 1480, 1481, 1487, 1490, 1492, 1504, 1508, 1724, 1800, 3038, 3048, 3058, 3068, 3102, 3105, 3138, 3138, 3143, 3152, 3159, 3170, 3183
Zero-point energy: 127.5 kcal/mol
Entropy at 298.15 K (vibrations below 60 cm^-1 counted as 60): 514.1 J/(mol K)
Rotational constants (GHz): 1.383, 0.456, 0.391

NS(=O)(=O)c1ncncc1OC(F)(F)F, C5H4F3N3O3S

Vibrational wavenumbers, cm⁻¹: 29, 39, 62, 84, 116, 153, 202, 240, 283, 286, 353, 371, 398, 448, 463, 481, 532, 545, 578, 584, 627, 643, 665, 704, 742, 791, 850, 906, 937, 951, 1005, 1098, 1138, 1158, 1203, 1214, 1215, 1247, 1258, 1320, 1329, 1434, 1438, 1469, 1599, 1601, 1609, 3206, 3209, 3540, 3652
Zero-point energy: 71.5 kcal/mol
Entropy at 298.15 K (vibrations below 60 cm^-1 counted as 60): 480.8 J/(mol K)
Rotational constants (GHz): 0.767, 0.513, 0.351

C#CCN(C)C(=O)CC(N)=O, C7H10N2O2

Vibrational wavenumbers, cm⁻¹: 42, 53, 57, 64, 105, 125, 181, 256, 281, 327, 381, 431, 436, 472, 494, 533, 568, 640, 654, 670, 674, 743, 829, 913, 938, 969, 978, 1024, 1094, 1149, 1160, 1192, 1264, 1300, 1310, 1376, 1395, 1440, 1471, 1494, 1512, 1518, 1536, 1636, 1713, 1767, 2177, 3036, 3064, 3100, 3101, 3114, 3170, 3178, 3461, 3571, 3712
Zero-point energy: 105.6 kcal/mol
Entropy at 298.15 K (vibrations below 60 cm^-1 counted as 60): 461.9 J/(mol K)
Rotational constants (GHz): 1.564, 0.799, 0.624